**Calculated effects of one substituent (gas phase, 298.15 K, from a machine-learned potential, ±0.5 kcal/mol)**

Bond dissociation enthalpy:

{"substituent": "vinyl", "molecule": "C=CCCc1cccc(C#N)c1", "product": "C=C[CH]Cc1cccc(C#N)c1 + [H]", "bond_dissociation_enthalpy_kcal_per_mol": 86.0}
{"substituent": "phenyl", "molecule": "N#Cc1cccc(CCc2ccccc2)c1", "product": "N#Cc1cccc(C[CH]c2ccccc2)c1 + [H]", "bond_dissociation_enthalpy_kcal_per_mol": 89.4}
{"substituent": "dimethylamino", "molecule": "CN(C)CCc1cccc(C#N)c1", "product": "CN(C)[CH]Cc1cccc(C#N)c1 + [H]", "bond_dissociation_enthalpy_kcal_per_mol": 91.5}
{"substituent": "amino", "molecule": "N#Cc1cccc(CCN)c1", "product": "N#Cc1cccc(C[CH]N)c1 + [H]", "bond_dissociation_enthalpy_kcal_per_mol": 92.0}
{"substituent": "methylthio", "molecule": "CSCCc1cccc(C#N)c1", "product": "CS[CH]Cc1cccc(C#N)c1 + [H]", "bond_dissociation_enthalpy_kcal_per_mol": 92.9}
{"substituent": "cyano", "molecule": "N#CCCc1cccc(C#N)c1", "product": "N#C[CH]Cc1cccc(C#N)c1 + [H]", "bond_dissociation_enthalpy_kcal_per_mol": 93.8}
{"substituent": "carboxy", "molecule": "N#Cc1cccc(CCC(=O)O)c1", "product": "N#Cc1cccc(C[CH]C(=O)O)c1 + [H]", "bond_dissociation_enthalpy_kcal_per_mol": 94.5}
{"substituent": "methoxycarbonyl", "molecule": "COC(=O)CCc1cccc(C#N)c1", "product": "COC(=O)[CH]Cc1cccc(C#N)c1 + [H]", "bond_dissociation_enthalpy_kcal_per_mol": 94.7}
{"substituent": "carbamoyl", "molecule": "N#Cc1cccc(CCC(N)=O)c1", "product": "N#Cc1cccc(C[CH]C(N)=O)c1 + [H]", "bond_dissociation_enthalpy_kcal_per_mol": 94.9}
{"substituent": "hydroxy", "molecule": "N#Cc1cccc(CCO)c1", "product": "N#Cc1cccc(C[CH]O)c1 + [H]", "bond_dissociation_enthalpy_kcal_per_mol": 95.6}
{"substituent": "acetamido", "molecule": "CC(=O)NCCc1cccc(C#N)c1", "product": "CC(=O)N[CH]Cc1cccc(C#N)c1 + [H]", "bond_dissociation_enthalpy_kcal_per_mol": 95.6}
{"substituent": "cyclopropyl", "molecule": "N#Cc1cccc(CCC2CC2)c1", "product": "N#Cc1cccc(C[CH]C2CC2)c1 + [H]", "bond_dissociation_enthalpy_kcal_per_mol": 97.4}
{"substituent": "chloro", "molecule": "N#Cc1cccc(CCCl)c1", "product": "N#Cc1cccc(C[CH]Cl)c1 + [H]", "bond_dissociation_enthalpy_kcal_per_mol": 97.8}
{"substituent": "benzyl", "molecule": "N#Cc1cccc(CCCc2ccccc2)c1", "product": "N#Cc1cccc(C[CH]Cc2ccccc2)c1 + [H]", "bond_dissociation_enthalpy_kcal_per_mol": 99.0}
{"substituent": "ethyl", "molecule": "CCCCc1cccc(C#N)c1", "product": "CC[CH]Cc1cccc(C#N)c1 + [H]", "bond_dissociation_enthalpy_kcal_per_mol": 99.4}
{"substituent": "isopropyl", "molecule": "CC(C)CCc1cccc(C#N)c1", "product": "CC(C)[CH]Cc1cccc(C#N)c1 + [H]", "bond_dissociation_enthalpy_kcal_per_mol": 99.4}
{"substituent": "aminomethyl", "molecule": "N#Cc1cccc(CCCN)c1", "product": "N#Cc1cccc(C[CH]CN)c1 + [H]", "bond_dissociation_enthalpy_kcal_per_mol": 99.5}
{"substituent": "tert-butyl", "molecule": "CC(C)(C)CCc1cccc(C#N)c1", "product": "CC(C)(C)[CH]Cc1cccc(C#N)c1 + [H]", "bond_dissociation_enthalpy_kcal_per_mol": 99.9}
{"substituent": "fluoro", "molecule": "N#Cc1cccc(CCF)c1", "product": "N#Cc1cccc(C[CH]F)c1 + [H]", "bond_dissociation_enthalpy_kcal_per_mol": 99.9}
{"substituent": "methylsulfonyl", "molecule": "CS(=O)(=O)CCc1cccc(C#N)c1", "product": "CS(=O)(=O)[CH]Cc1cccc(C#N)c1 + [H]", "bond_dissociation_enthalpy_kcal_per_mol": 100.5}

{"substituent": "isopropenyl", "molecule": "C#CCCC(CN)C(=C)C", "product": "C#CCC[CH]C(=C)C + [CH2]N", "bond_dissociation_enthalpy_kcal_per_mol": 69.7}
{"substituent": "4-cyanophenyl", "molecule": "C#CCCC(CN)c1ccc(C#N)cc1", "product": "C#CCC[CH]c1ccc(C#N)cc1 + [CH2]N", "bond_dissociation_enthalpy_kcal_per_mol": 70.5}
{"substituent": "propynyl", "molecule": "C#CCCC(C#CC)CN", "product": "C#CCC[CH]C#CC + [CH2]N", "bond_dissociation_enthalpy_kcal_per_mol": 71.8}
{"substituent": "isopropyl", "molecule": "C#CCCC(CN)C(C)C", "product": "C#CCC[CH]C(C)C + [CH2]N", "bond_dissociation_enthalpy_kcal_per_mol": 79.7}
{"substituent": "phenoxy", "molecule": "C#CCCC(CN)Oc1ccccc1", "product": "C#CCC[CH]Oc1ccccc1 + [CH2]N", "bond_dissociation_enthalpy_kcal_per_mol": 80.5}
{"substituent": "2-hydroxyethyl", "molecule": "C#CCCC(CN)CCO", "product": "C#CCC[CH]CCO + [CH2]N", "bond_dissociation_enthalpy_kcal_per_mol": 80.5}
{"substituent": "chloromethyl", "molecule": "C#CCCC(CN)CCl", "product": "C#CCC[CH]CCl + [CH2]N", "bond_dissociation_enthalpy_kcal_per_mol": 80.6}
{"substituent": "hydroxy", "molecule": "C#CCCC(O)CN", "product": "C#CCC[CH]O + [CH2]N", "bond_dissociation_enthalpy_kcal_per_mol": 81.2}
{"substituent": "H", "molecule": "C#CCCCCN", "product": "C#CCC[CH2] + [CH2]N", "bond_dissociation_enthalpy_kcal_per_mol": 82.2}

Hydrolysis of the C(=O)-N bond with O:

{"substituent": "cyclopropyl", "molecule": "NCCC(=O)Nc1cccc(C2CC2)c1", "product": "NCCC(=O)O + Nc1cccc(C2CC2)c1", "reaction_enthalpy_kcal_per_mol": 2.6}
{"substituent": "chloro", "molecule": "NCCC(=O)Nc1cccc(Cl)c1", "product": "NCCC(=O)O + Nc1cccc(Cl)c1", "reaction_enthalpy_kcal_per_mol": 3.5}
{"substituent": "acetoxy", "molecule": "CC(=O)Oc1cccc(NC(=O)CCN)c1", "product": "CC(=O)Oc1cccc(N)c1 + NCCC(=O)O", "reaction_enthalpy_kcal_per_mol": 3.5}
{"substituent": "fluoro", "molecule": "NCCC(=O)Nc1cccc(F)c1", "product": "NCCC(=O)O + Nc1cccc(F)c1", "reaction_enthalpy_kcal_per_mol": 3.5}
{"substituent": "hydroxymethyl", "molecule": "NCCC(=O)Nc1cccc(CO)c1", "product": "NCCC(=O)O + Nc1cccc(CO)c1", "reaction_enthalpy_kcal_per_mol": 3.6}
{"substituent": "methyl", "molecule": "Cc1cccc(NC(=O)CCN)c1", "product": "Cc1cccc(N)c1 + NCCC(=O)O", "reaction_enthalpy_kcal_per_mol": 3.6}
{"substituent": "methylsulfonyl", "molecule": "CS(=O)(=O)c1cccc(NC(=O)CCN)c1", "product": "CS(=O)(=O)c1cccc(N)c1 + NCCC(=O)O", "reaction_enthalpy_kcal_per_mol": 3.6}
{"substituent": "phenyl", "molecule": "NCCC(=O)Nc1cccc(-c2ccccc2)c1", "product": "NCCC(=O)O + Nc1cccc(-c2ccccc2)c1", "reaction_enthalpy_kcal_per_mol": 3.6}
{"substituent": "trifluoromethyl", "molecule": "NCCC(=O)Nc1cccc(C(F)(F)F)c1", "product": "NCCC(=O)O + Nc1cccc(C(F)(F)F)c1", "reaction_enthalpy_kcal_per_mol": 3.7}
{"substituent": "aminomethyl", "molecule": "NCCC(=O)Nc1cccc(CN)c1", "product": "NCCC(=O)O + NCc1cccc(N)c1", "reaction_enthalpy_kcal_per_mol": 3.7}
{"substituent": "tert-butyl", "molecule": "CC(C)(C)c1cccc(NC(=O)CCN)c1", "product": "CC(C)(C)c1cccc(N)c1 + NCCC(=O)O", "reaction_enthalpy_kcal_per_mol": 3.7}
{"substituent": "cyano", "molecule": "N#Cc1cccc(NC(=O)CCN)c1", "product": "N#Cc1cccc(N)c1 + NCCC(=O)O", "reaction_enthalpy_kcal_per_mol": 3.7}
{"substituent": "nitro", "molecule": "NCCC(=O)Nc1cccc([N+](=O)[O-])c1", "product": "NCCC(=O)O + Nc1cccc([N+](=O)[O-])c1", "reaction_enthalpy_kcal_per_mol": 3.8}
{"substituent": "carboxy", "molecule": "NCCC(=O)Nc1cccc(C(=O)O)c1", "product": "NCCC(=O)O + Nc1cccc(C(=O)O)c1", "reaction_enthalpy_kcal_per_mol": 3.8}
{"substituent": "vinyl", "molecule": "C=Cc1cccc(NC(=O)CCN)c1", "product": "C=Cc1cccc(N)c1 + NCCC(=O)O", "reaction_enthalpy_kcal_per_mol": 3.8}
{"substituent": "methoxycarbonyl", "molecule": "COC(=O)c1cccc(NC(=O)CCN)c1", "product": "COC(=O)c1cccc(N)c1 + NCCC(=O)O", "reaction_enthalpy_kcal_per_mol": 3.9}
{"substituent": "isopropyl", "molecule": "CC(C)c1cccc(NC(=O)CCN)c1", "product": "CC(C)c1cccc(N)c1 + NCCC(=O)O", "reaction_enthalpy_kcal_per_mol": 3.9}
{"substituent": "hydroxy", "molecule": "NCCC(=O)Nc1cccc(O)c1", "product": "NCCC(=O)O + Nc1cccc(O)c1", "reaction_enthalpy_kcal_per_mol": 4.1}
{"substituent": "dimethylamino", "molecule": "CN(C)c1cccc(NC(=O)CCN)c1", "product": "CN(C)c1cccc(N)c1 + NCCC(=O)O", "reaction_enthalpy_kcal_per_mol": 4.2}
{"substituent": "methylthio", "molecule": "CSc1cccc(NC(=O)CCN)c1", "product": "CSc1cccc(N)c1 + NCCC(=O)O", "reaction_enthalpy_kcal_per_mol": 5.2}